Acidities, computed (gas phase, 298.15 K, ±0.5 kcal/mol):

CC(=O)C1CC(C=O)CO1

| ion formed | atom | deprotonation enthalpy (kcal/mol) |
| --- | --- | --- |
| CC(=O)C1C[C-](C=O)CO1 | C | 351.4 |
| [CH2-]C(=O)C1CC(C=O)CO1 | C | 356.2 |
| CC(=O)[C-]1CC(C=O)CO1 | C | 361.6 |

CC(=O)C1CC(CN)CO1

| ion formed | atom | deprotonation enthalpy (kcal/mol) |
| --- | --- | --- |
| [CH2-]C(=O)C1CC(CN)CO1 | C | 360.6 |
| CC(=O)[C-]1CC(CN)CO1 | C | 366.8 |
| CC(=O)C1CC(C[NH-])CO1 | N | 386.2 |

CC(=O)C1CC(N(C)C)CO1

| ion formed | atom | deprotonation enthalpy (kcal/mol) |
| --- | --- | --- |
| [CH2-]C(=O)C1CC(N(C)C)CO1 | C | 363.5 |
| CC(=O)[C-]1CC(N(C)C)CO1 | C | 369.3 |

CC(=O)C1CC(N)CO1

| ion formed | atom | deprotonation enthalpy (kcal/mol) |
| --- | --- | --- |
| [CH2-]C(=O)C1CC(N)CO1 | C | 360.6 |
| CC(=O)[C-]1CC(N)CO1 | C | 368.5 |
| CC(=O)C1CC([NH-])CO1 | N | 383.8 |

CC(=O)C1COC(C#N)C1

| ion formed | atom | deprotonation enthalpy (kcal/mol) |
| --- | --- | --- |
| CC(=O)[C-]1COC(C#N)C1 | C | 352.3 |
| [CH2-]C(=O)C1COC(C#N)C1 | C | 353.5 |
| CC(=O)C1CO[C-](C#N)C1 | C | 366.6 |

CC(=O)C1COC(C(=O)O)C1

| ion formed | atom | deprotonation enthalpy (kcal/mol) |
| --- | --- | --- |
| CC(=O)C1COC(C(=O)[O-])C1 | O | 337.2 |
| CC(=O)[C-]1COC(C(=O)O)C1 | C | 352.2 |
| [CH2-]C(=O)C1COC(C(=O)O)C1 | C | 352.3 |
| CC(=O)C1CO[C-](C(=O)O)C1 | C | 362.8 |

CC(=O)C1COC(C(C)(C)C)C1

| ion formed | atom | deprotonation enthalpy (kcal/mol) |
| --- | --- | --- |
| [CH2-]C(=O)C1COC(C(C)(C)C)C1 | C | 360.7 |
| CC(=O)[C-]1COC(C(C)(C)C)C1 | C | 362.4 |

CC(=O)C1COC(C(C)=O)C1

| ion formed | atom | deprotonation enthalpy (kcal/mol) |
| --- | --- | --- |
| [CH2-]C(=O)C1COC(C(C)=O)C1 | C | 355.1 |
| CC(=O)[C-]1COC(C(C)=O)C1 | C | 356.3 |
| [CH2-]C(=O)C1CC(C(C)=O)CO1 | C | 358.0 |
| CC(=O)[C-]1CC(C(C)=O)CO1 | C | 362.5 |

CC(=O)C1COC(C2CC2)C1

| ion formed | atom | deprotonation enthalpy (kcal/mol) |
| --- | --- | --- |
| [CH2-]C(=O)C1COC(C2CC2)C1 | C | 361.1 |
| CC(=O)[C-]1COC(C2CC2)C1 | C | 362.9 |

CC(=O)C1COC(C=O)C1

| ion formed | atom | deprotonation enthalpy (kcal/mol) |
| --- | --- | --- |
| [CH2-]C(=O)C1COC(C=O)C1 | C | 354.9 |
| CC(=O)[C-]1COC(C=O)C1 | C | 356.0 |
| CC(=O)C1CO[C-](C=O)C1 | C | 358.0 |

CC(=O)C1COC(C=[N+]=[N-])C1

| ion formed | atom | deprotonation enthalpy (kcal/mol) |
| --- | --- | --- |
| CC(=O)[C-]1COC(C=[N+]=[N-])C1 | C | 357.0 |
| [CH2-]C(=O)C1COC(C=[N+]=[N-])C1 | C | 357.5 |

CC(=O)C1COC(CN)C1

| ion formed | atom | deprotonation enthalpy (kcal/mol) |
| --- | --- | --- |
| [CH2-]C(=O)C1COC(CN)C1 | C | 358.1 |
| CC(=O)[C-]1COC(CN)C1 | C | 362.6 |
| CC(=O)C1COC(C[NH-])C1 | N | 386.5 |